## Computed conformers (isolated molecules, atoms numbered as in the SMILES, hydrogens last, ±0.1 kcal/mol)

### C=C/C=C(/Cc1ccccc1)C(=O)C#N

conformer	shape	ΔE (kcal/mol)
1	C1-C2-C3-C4 -179°; C3-C4-C5-C6 -112°; C4-C5-C6-C7 56°; C3-C4-C12-O13 19°	0.00
2	C1-C2-C3-C4 180°; C3-C4-C5-C6 0°; C4-C5-C6-C7 -90°; C3-C4-C12-O13 180°	0.19
3	C1-C2-C3-C4 180°; C3-C4-C5-C6 0°; C4-C5-C6-C7 -90°; C3-C4-C12-O13 0°	0.36
4	C1-C2-C3-C4 180°; C3-C4-C5-C6 105°; C4-C5-C6-C7 103°; C3-C4-C12-O13 169°	0.64

### C=C/C=C(\Cc1ccccc1)C(=O)C#N

conformer	shape	ΔE (kcal/mol)
1	C1-C2-C3-C4 178°; C3-C4-C5-C6 -99°; C4-C5-C6-C7 -102°; C3-C4-C12-O13 -177°	0.00
2	C1-C2-C3-C4 -179°; C3-C4-C5-C6 101°; C4-C5-C6-C7 -68°; C3-C4-C12-O13 177°	0.00
3	C1-C2-C3-C4 180°; C3-C4-C5-C6 -87°; C4-C5-C6-C7 -72°; C3-C4-C12-O13 179°	0.13

### C=C/C=C(\Cc1ccccc1)C(=O)CO

conformer	shape	ΔE (kcal/mol)
1	C1-C2-C3-C4 179°; C3-C4-C5-C6 -100°; C4-C5-C6-C7 76°; C3-C4-C12-O13 -175°; C4-C12-C14-O15 179°; hydrogen bond O15-H···O13 1.97 Å	0.00
2	C1-C2-C3-C4 179°; C3-C4-C5-C6 -101°; C4-C5-C6-C7 -139°; C3-C4-C12-O13 6°; C4-C12-C14-O15 -179°; hydrogen bond O15-H···O13 1.98 Å	0.95

### C=C/C=C(/Cc1ccccc1)C(=O)F

conformer	shape	ΔE (kcal/mol)
1	C1-C2-C3-C4 180°; C3-C4-C5-C6 0°; C4-C5-C6-C7 -89°; C3-C4-C12-O13 1°	0.00
2	C1-C2-C3-C4 179°; C3-C4-C5-C6 -114°; C4-C5-C6-C7 -117°; C3-C4-C12-O13 16°	0.27
3	C1-C2-C3-C4 -179°; C3-C4-C5-C6 108°; C4-C5-C6-C7 105°; C3-C4-C12-O13 167°	0.53
4	C1-C2-C3-C4 47°; C3-C4-C5-C6 -117°; C4-C5-C6-C7 -111°; C3-C4-C12-O13 -144°	5.38
5	C1-C2-C3-C4 -45°; C3-C4-C5-C6 2°; C4-C5-C6-C7 -88°; C3-C4-C12-O13 146°	5.40

### C=C/C=C(\Cc1ccccc1)C(=O)F

conformer	shape	ΔE (kcal/mol)
1	C1-C2-C3-C4 -180°; C3-C4-C5-C6 102°; C4-C5-C6-C7 105°; C3-C4-C12-O13 175°	0.00
2	C1-C2-C3-C4 -179°; C3-C4-C5-C6 96°; C4-C5-C6-C7 -89°; C3-C4-C12-O13 176°	0.09
3	C1-C2-C3-C4 180°; C3-C4-C5-C6 103°; C4-C5-C6-C7 -66°; C3-C4-C12-O13 -4°	1.06
4	C1-C2-C3-C4 -180°; C3-C4-C5-C6 -86°; C4-C5-C6-C7 -67°; C3-C4-C12-O13 1°	1.81
5	C1-C2-C3-C4 -180°; C3-C4-C5-C6 77°; C4-C5-C6-C7 -135°; C3-C4-C12-O13 5°	1.91

### C=C/C=C(/Cc1ccccc1)C(=O)O

conformer	shape	ΔE (kcal/mol)
1	C1-C2-C3-C4 -179°; C3-C4-C5-C6 1°; C4-C5-C6-C7 -89°; C3-C4-C12-O13 -1°; C4-C12-O14-H26 180°	0.00
2	C1-C2-C3-C4 -179°; C3-C4-C5-C6 112°; C4-C5-C6-C7 -60°; C3-C4-C12-O13 -16°; C4-C12-O14-H26 179°	0.08
3	C1-C2-C3-C4 179°; C3-C4-C5-C6 -106°; C4-C5-C6-C7 -99°; C3-C4-C12-O13 -163°; C4-C12-O14-H26 -180°	0.48
4	C1-C2-C3-C4 -175°; C3-C4-C5-C6 -115°; C4-C5-C6-C7 89°; C3-C4-C12-O13 -132°; C4-C12-O14-H26 5°	4.29
5	C1-C2-C3-C4 -176°; C3-C4-C5-C6 -4°; C4-C5-C6-C7 -88°; C3-C4-C12-O13 -135°; C4-C12-O14-H26 3°	4.68